Proton affinities (computed, isolated molecules, 298.15 K, ±0.02 eV):

C=CC(OC#N)C(F)F

| ion formed | atom | proton affinity (eV) |
| --- | --- | --- |
| C=CC(OC#[NH+])C(F)F | N | 8.437 |

C=CC(OC#N)N(C)C

| ion formed | atom | proton affinity (eV) |
| --- | --- | --- |
| C=CC(OC#N)[NH+](C)C | N | 9.131 |